Geometry and vibrations (computed, isolated molecules, Å, at the energy minimum)

Fc1cccc(NCS)c1, C7H8FNS

Frequencies (harmonic, cm-1): 46, 69, 200, 218, 239, 257, 346, 423, 455, 483, 524, 531, 618, 633, 676, 695, 736, 780, 803, 853, 874, 967, 980, 1016, 1053, 1087, 1122, 1173, 1207, 1249, 1303, 1310, 1330, 1362, 1479, 1492, 1520, 1554, 1649, 1668, 2702, 3097, 3153, 3181, 3202, 3216, 3228, 3591
Zero-point energy: 361.0 kJ/mol
Entropy at 298.15 K (vibrations below 60 cm^-1 counted as 60): 400.7 J/(mol K)
Rotational constants (GHz): 1.918, 0.690, 0.570

18
C7H8FNS
H -0.69 2.00 -1.12
F 0.62 -2.50 1.89
C 0.07 0.52 0.00
H 3.42 0.14 -0.39
H 1.58 1.65 -1.03
C 2.18 -1.20 0.73
S -2.73 -0.20 -1.71
H -1.17 -0.86 1.15
C -0.18 -0.60 0.79
C 1.38 0.78 -0.42
H -2.94 1.85 -0.58
H -2.60 0.57 0.58
C 2.41 -0.07 -0.06
H 2.97 -1.87 1.02
N -0.94 1.42 -0.33
C 0.88 -1.43 1.13
H -1.95 -1.19 -1.27
C -2.31 0.99 -0.38

N#CCNc1cccc(C(=O)O)c1, C9H8N2O2

Frequencies (harmonic, cm-1): 36, 46, 64, 149, 154, 180, 245, 271, 352, 375, 410, 428, 478, 520, 537, 599, 624, 637, 642, 695, 737, 769, 819, 895, 901, 905, 920, 993, 1011, 1026, 1102, 1121, 1140, 1187, 1209, 1270, 1295, 1328, 1360, 1379, 1392, 1477, 1492, 1512, 1551, 1643, 1662, 1797, 2289, 3083, 3131, 3172, 3201, 3214, 3231, 3597, 3779
Zero-point energy: 418.9 kJ/mol
Entropy at 298.15 K (vibrations below 60 cm^-1 counted as 60): 447.4 J/(mol K)
Rotational constants (GHz): 1.177, 0.555, 0.421

21
C9H8N2O2
C 1.56 1.03 -1.55
C 0.23 1.41 -1.75
H 2.32 1.34 -2.25
H -0.41 -1.04 2.70
C 1.91 0.25 -0.46
C -0.73 0.98 -0.85
O -2.41 2.06 -2.11
H -3.36 2.23 -2.10
C -0.26 -2.76 1.52
H -1.18 -0.12 0.91
N 1.34 -0.91 1.57
C -2.16 1.34 -1.00
H 2.21 -1.41 1.42
C 0.38 -1.69 2.31
O -3.03 1.05 -0.21
H -0.05 2.01 -2.60
C -0.39 0.19 0.25
H 0.87 -2.14 3.17
H 2.94 -0.04 -0.31
N -0.72 -3.61 0.89
C 0.94 -0.18 0.46